A relaxed molecule: computed positions (nm); atoms in the order of the SMILES, hydrogens last

## CC(=O)[C@H]1C=C(C=O)C1

Double bonds: C2=O3, C5=C6, C7=O8

Angles: C1–C2–O3 122°, C1–C2–C4 116°, O3–C2–C4 122°, C2–C4–C5 117°, C2–C4–C9 114°, C5–C4–C9 86°, C4–C5–C6 94°, C5–C6–C7 133°, C5–C6–C9 95°, C7–C6–C9 132°, C6–C7–O8 123°, C4–C9–C6 85°

C1: at (-0.0421, 0.1772, 0.2005)
C2: at (-0.0446, 0.1483, 0.0527)
O3: at (-0.0247, 0.2339, -0.0306)
C4: at (-0.0721, 0.0051, 0.0137)
C5: at (-0.0667, -0.0272, -0.1336)
C6: at (0.0377, -0.1110, -0.1203)
C7: at (0.1122, -0.1922, -0.2160)
O8: at (0.2047, -0.2641, -0.1844)
C9: at (0.0519, -0.0911, 0.0288)
H10: at (-0.1441, 0.1732, 0.2392)
H11: at (-0.0007, 0.2758, 0.2183)
H12: at (0.0157, 0.1016, 0.2537)
H13: at (-0.1604, -0.0317, 0.0662)
H14: at (-0.1252, 0.0072, -0.2176)
H15: at (0.0790, -0.1849, -0.3210)
H16: at (0.1438, -0.0413, 0.0596)
H17: at (0.0353, -0.1790, 0.0907)